## Conformers of CC(=O)[C@@H](Cc1onc(F)c1Cl)c1cccnn1, computed (isolated molecules, atoms numbered as in the SMILES, hydrogens last, from a machine-learned potential, ±0.004 eV)

| conformer | shape | relative energy (eV) |
| --- | --- | --- |
| 1 | C1-C2-C4-C5 -172°; C2-C4-C5-C6 -178°; C4-C5-C6-O7 69°; C2-C4-C13-C14 140° | 0.000 |
| 2 | C1-C2-C4-C5 160°; C2-C4-C5-C6 176°; C4-C5-C6-O7 -99°; C2-C4-C13-C14 -63° | 0.034 |
| 3 | C1-C2-C4-C5 153°; C2-C4-C5-C6 -60°; C4-C5-C6-O7 -52°; C2-C4-C13-C14 -59° | 0.039 |
| 4 | C1-C2-C4-C5 -41°; C2-C4-C5-C6 -177°; C4-C5-C6-O7 63°; C2-C4-C13-C14 94° | 0.056 |